**Tautomeric equilibria (computed, isolated molecules, 298.15 K, from a machine-learned potential, ±0.6 kcal/mol)**

tautomer A,tautomer B,ΔH (A to B) (kcal/mol),ΔG (A to B) (kcal/mol)
NC(O)=CC(O)=Nc1cccc(CO)c1,NC(=O)CC(=O)Nc1cccc(CO)c1,-20.8,-21.6
N=C(O)CC(O)=Nc1cccc(CO)c1,NC(=O)CC(=O)Nc1cccc(CO)c1,-25.6,-25.8
N=C(O)CC(=O)Nc1cccc(CO)c1,NC(=O)CC(=O)Nc1cccc(CO)c1,-14.7,-15.0
NC(=O)CC(O)=Nc1cccc(CO)c1,NC(=O)CC(=O)Nc1cccc(CO)c1,-10.3,-11.7
COC(=O)COC(O)=C(O)O,COC(=O)COC(=O)C(O)O,-25.1,-25.6
COC(O)=COC(O)C(=O)O,COC(=O)COC(=O)C(O)O,-24.4,-25.1
COC(=O)COC(O)C(=O)O,COC(=O)COC(=O)C(O)O,3.4,2.2
COC(O)=COC(=O)C(O)O,COC(=O)COC(=O)C(O)O,-27.0,-27.0
CC(=O)c1ccc2ccc(=N)cc-2[nH]1,CC(=O)c1ccc2ccc(N)cc2n1,-22.8,-22.8
C=C(O)c1ccc2ccc(N)cc2n1,CC(=O)c1ccc2ccc(N)cc2n1,-7.5,-8.3
C=C(O)c1ccc2ccc(=N)cc-2[nH]1,CC(=O)c1ccc2ccc(N)cc2n1,-37.0,-37.4